**Calculated bond lengths and angles (isolated molecules, atoms numbered as in the SMILES, hydrogens last)**

C[C@]1(F)[C@H](O)CC[C@@H](C(=O)O)[C@@H](NN)N1C#N

bond	length (Å)
C1-C2	1.511
C2-F3	1.417
C2-C4	1.535
C4-O5	1.417
C4-C6	1.520
C6-C7	1.524
C7-C8	1.534
C8-C9	1.509
C9=O10	1.206
C9-O11	1.343
C8-C12	1.534
C12-N13	1.442
N13-N14	1.424
C12-N15	1.477
N15-C16	1.340
C16#N17	1.162
N15-C2	1.441

angle	value (degrees)
C1-C2-F3	106.1
C1-C2-C4	113.9
C1-C2-N15	110.6
F3-C2-C4	104.5
F3-C2-N15	108.7
C4-C2-N15	112.7
C2-C4-O5	109.1
C2-C4-C6	114.0
O5-C4-C6	107.9
C4-C6-C7	113.1
C6-C7-C8	114.3
C7-C8-C9	108.7
C7-C8-C12	115.5
C9-C8-C12	110.4

C=C/C=C(/CCO)C(=O)C1CC1

bond	length (Å)
C1=C2	1.340
C2-C3	1.453
C3=C4	1.349
C4-C5	1.509
C5-C6	1.532
C6-O7	1.406
C4-C8	1.491
C8=O9	1.224
C8-C10	1.481
C10-C11	1.514
C11-C12	1.484
C12-C10	1.519

angle	value (degrees)
C1-C2-C3	122.1
C2-C3-C4	127.7
C3-C4-C5	120.5
C3-C4-C8	122.2
C5-C4-C8	117.1
C4-C5-C6	114.6
C5-C6-O7	114.0
C4-C8-O9	120.2
C4-C8-C10	119.4
O9-C8-C10	120.4
C8-C10-C11	116.3
C8-C10-C12	116.7
C11-C10-C12	58.6
C10-C11-C12	60.9

Nc1ccc(CSC[N+](=O)[O-])cc1

bond	length (Å)
N1-C2	1.394
C2:C3	1.399
C3:C4	1.385
C4:C5	1.396
C5-C6	1.496
C6-S7	1.825
S7-C8	1.783
C8-N9	1.499
N9=O10	1.218
N9-O11	1.224
C5:C12	1.393
C12:C13	1.390
C13:C2	1.394

angle	value (degrees)
N1-C2-C3	120.4
N1-C2-C13	120.8
C3-C2-C13	118.7
C2-C3-C4	120.5
C3-C4-C5	121.1
C4-C5-C6	121.1
C4-C5-C12	118.2
C6-C5-C12	120.7
C5-C6-S7	113.5
C6-S7-C8	100.6
S7-C8-N9	111.6
C8-N9-O10	117.8
C8-N9-O11	116.7
O10-N9-O11	125.5